Electron affinities of radicals, computed (isolated molecules, 298.15 K, ±0.5 kcal/mol)

radical,anion,electron affinity (kcal/mol)
[O]c1nncn1C=O,O=Cn1cnnc1[O-],77.1
O=S(=O)([CH]CO)C1CC1,O=S(=O)([CH-]CO)C1CC1,54.1
[O]CCS(=O)(=O)C1CC1,O=S(=O)(CC[O-])C1CC1,61.4
O=S(=O)(CCO)[C]1CC1,O=S(=O)(CCO)[C-]1CC1,56.0
O=[N+]([O-])C1(F)CC[N]S1,O=[N+]([O-])C1(F)CC[N-]S1,41.3
O=[N+]([O-])C1([S])CNCS1,O=[N+]([O-])C1([S-])CNCS1,69.4